**Conformers of CC(C)(C)[C@@H](CS)C(=O)NCC(F)(F)F, computed (isolated molecules, atoms numbered as in the SMILES, hydrogens last, from a machine-learned potential, ±0.1 kcal/mol)**

conformer,shape,energy above the lowest (kcal/mol)
1,C1-C2-C5-C6 64°; C2-C5-C6-S7 -173°; C5-C6-S7-H28 -75°; C2-C5-C8-O9 -79°; C5-C8-N10-C11 -179°,0.00
2,C1-C2-C5-C6 -171°; C2-C5-C6-S7 -170°; C5-C6-S7-H28 71°; C2-C5-C8-O9 -73°; C5-C8-N10-C11 -180°,0.60
3,C1-C2-C5-C6 -49°; C2-C5-C6-S7 -170°; C5-C6-S7-H28 71°; C2-C5-C8-O9 -71°; C5-C8-N10-C11 177°,1.34
4,C1-C2-C5-C6 72°; C2-C5-C6-S7 -164°; C5-C6-S7-H28 -167°; C2-C5-C8-O9 -71°; C5-C8-N10-C11 -180°,1.43
5,C1-C2-C5-C6 67°; C2-C5-C6-S7 -169°; C5-C6-S7-H28 -62°; C2-C5-C8-O9 96°; C5-C8-N10-C11 -178°,3.45